# Deprotonation enthalpies of Oc1cc2cccc(O)c2[nH]1 (calculated, isolated molecules, 298.15 K, ±0.02 eV)

ion formed,atom,deprotonation enthalpy (eV)
[O-]c1cc2cccc(O)c2[nH]1,O,14.567
Oc1cc2cccc(O)c2[n-]1,N,14.594
[O-]c1cccc2cc(O)[nH]c12,O,15.023